# Isomers, calculated (gas phase, 298.15 K, machine-learned potential, ±1.1 kJ/mol)

## C12H16N4O2

{"isomer": "O=C(N[C@@H]1CC[C@H]1CO)[C@@H]1CCc2nnncc21", "relative_enthalpy_kj_per_mol": 0.0}
{"isomer": "O=C(N[C@@H]1CC[C@H]1CO)[C@H]1CCc2nnncc21", "relative_enthalpy_kj_per_mol": 0.0}
{"isomer": "O=C(N[C@@H]1CC[C@@H]1CO)[C@H]1CCc2nnncc21", "relative_enthalpy_kj_per_mol": 5.9}
{"isomer": "O=C(N[C@@H]1CC[C@@H]1CO)[C@@H]1CCc2nnncc21", "relative_enthalpy_kj_per_mol": 5.9}

## C8H12F3NS

{"isomer": "N[C@@H]1[C@@H]2CSC[C@@H]2C[C@@H]1C(F)(F)F", "relative_enthalpy_kj_per_mol": 0.0}
{"isomer": "N[C@@H]1[C@@H]2CSC[C@H]2C[C@H]1C(F)(F)F", "relative_enthalpy_kj_per_mol": 4.8}
{"isomer": "N[C@@H]1[C@H]2CSC[C@@H]2C[C@@H]1C(F)(F)F", "relative_enthalpy_kj_per_mol": 10.1}
{"isomer": "N[C@@H]1[C@@H]2CSC[C@H]2C[C@@H]1C(F)(F)F", "relative_enthalpy_kj_per_mol": 14.5}

## C6H11NO

{"isomer": "CC(=O)/C=C/CCN", "relative_enthalpy_kj_per_mol": 0.0}
{"isomer": "CC(=O)/C=C\\CCN", "relative_enthalpy_kj_per_mol": 6.4}

## C13H18N2O2S3

{"isomer": "O=S(=O)(c1cscn1)[C@@H]1CC[C@@H](/N=C/[C@@H]2CCCS2)C1", "relative_enthalpy_kj_per_mol": 0.0}
{"isomer": "O=S(=O)(c1cscn1)[C@@H]1CC[C@H](/N=C/[C@@H]2CCCS2)C1", "relative_enthalpy_kj_per_mol": 2.4}
{"isomer": "O=S(=O)(c1cscn1)[C@@H]1CC[C@@H](/N=C\\[C@H]2CCCS2)C1", "relative_enthalpy_kj_per_mol": 16.7}
{"isomer": "O=S(=O)(c1cscn1)[C@@H]1CC[C@@H](/N=C\\[C@@H]2CCCS2)C1", "relative_enthalpy_kj_per_mol": 16.9}

## C6H6F4O3

{"isomer": "O=C(/C=C/[C@@H](O)OC(F)(F)F)CF", "relative_enthalpy_kj_per_mol": 0.0}
{"isomer": "O=C(/C=C\\[C@@H](O)OC(F)(F)F)CF", "relative_enthalpy_kj_per_mol": 4.9}

## C13H15ClF3N3O3

{"isomer": "Nc1ccc(N[C@@H]2CC[C@@H](/C=N\\O)[C@@H](OC(F)(F)F)O2)c(Cl)c1", "relative_enthalpy_kj_per_mol": 0.0}
{"isomer": "Nc1ccc(N[C@@H]2CC[C@@H](/C=N\\O)[C@H](OC(F)(F)F)O2)c(Cl)c1", "relative_enthalpy_kj_per_mol": 13.0}
{"isomer": "Nc1ccc(N[C@@H]2CC[C@@H](/C=N/O)[C@@H](OC(F)(F)F)O2)c(Cl)c1", "relative_enthalpy_kj_per_mol": 13.6}
{"isomer": "Nc1ccc(N[C@@H]2CC[C@H](/C=N/O)[C@@H](OC(F)(F)F)O2)c(Cl)c1", "relative_enthalpy_kj_per_mol": 14.3}